Bond lengths and angles, computed (isolated molecules, atoms numbered as in the SMILES, hydrogens last)

**C#CCN[C@@H](C(=O)O)c1ccc(F)cc1**

bond     length (Å)
C1#C2    1.206
C2-C3    1.472
C3-N4    1.456
N4-C5    1.449
C5-C6    1.517
C6=O7    1.202
C6-O8    1.343
C5-C9    1.513
C9:C10   1.390
C10:C11  1.392
C11:C12  1.381
C12-F13  1.343
C12:C14  1.384
C14:C15  1.389
C15:C9   1.394

angle        value (degrees)
C1-C2-C3     177.0
C2-C3-N4     114.4
C3-N4-C5     113.1
N4-C5-C6     108.1
N4-C5-C9     111.3
C6-C5-C9     111.9
C5-C6-O7     124.9
C5-C6-O8     111.8
O7-C6-O8     123.2
C5-C9-C10    120.7
C5-C9-C15    119.8
C10-C9-C15   119.4
C9-C10-C11   120.8
C10-C11-C12  118.3

**C#CCN[C@@H](COC)C(=O)O**

bond    length (Å)
C1#C2   1.205
C2-C3   1.469
C3-N4   1.463
N4-C5   1.456
C5-C6   1.531
C6-O7   1.408
O7-C8   1.416
C5-C9   1.525
C9=O10  1.200
C9-O11  1.338

angle       value (degrees)
C1-C2-C3    178.3
C2-C3-N4    114.2
C3-N4-C5    113.7
N4-C5-C6    109.0
N4-C5-C9    110.7
C6-C5-C9    107.3
C5-C6-O7    112.1
C6-O7-C8    112.9
C5-C9-O10   122.9
C5-C9-O11   114.0
O10-C9-O11  123.1

**C#CCN[C@@H](O)C(=O)O**

bond   length (Å)
C1#C2  1.205
C2-C3  1.462
C3-N4  1.469
N4-C5  1.441
C5-O6  1.401
C5-C7  1.527
C7=O8  1.201
C7-O9  1.331

angle     value (degrees)
C1-C2-C3  179.2
C2-C3-N4  110.9
C3-N4-C5  113.1
N4-C5-O6  113.4
N4-C5-C7  109.2
O6-C5-C7  109.8
C5-C7-O8  121.8
C5-C7-O9  114.6
O8-C7-O9  123.5

**C#CCN[C@@H](OC)C(=O)O**

bond    length (Å)
C1#C2   1.205
C2-C3   1.465
C3-N4   1.459
N4-C5   1.418
C5-O6   1.426
O6-C7   1.418
C5-C8   1.522
C8=O9   1.201
C8-O10  1.345

angle      value (degrees)
C1-C2-C3   178.5
C2-C3-N4   111.2
C3-N4-C5   114.4
N4-C5-O6   112.3
N4-C5-C8   108.1
O6-C5-C8   107.0
C5-O6-C7   113.7
C5-C8-O9   125.0
C5-C8-O10  111.5
O9-C8-O10  123.5

**C#CCN[C@@H](Oc1ccccc1)C(=O)O**

bond     length (Å)
C1#C2    1.204
C2-C3    1.463
C3-N4    1.464
N4-C5    1.423
C5-O6    1.421
O6-C7    1.368
C7:C8    1.395
C8:C9    1.384
C9:C10   1.394
C10:C11  1.386
C11:C12  1.395
C5-C13   1.526
C13=O14  1.199
C13-O15  1.343
C12:C7   1.391

angle        value (degrees)
C1-C2-C3     178.7
C2-C3-N4     111.1
C3-N4-C5     114.1
N4-C5-O6     109.8
N4-C5-C13    106.1
O6-C5-C13    110.4
C5-O6-C7     118.4
O6-C7-C8     115.3
O6-C7-C12    124.4
C8-C7-C12    120.3
C7-C8-C9     119.9
C8-C9-C10    120.5
C9-C10-C11   119.2
C10-C11-C12  121.0